**Enthalpies of isomers (computed, gas phase, 298.15 K)**

**C11H22O2S2 (±0.011 eV)**

isomer: enthalpy above the lowest of these (eV)
CSCS(=O)(=O)[C@@H]1[C@H](C)C[C@@H](C)C[C@@H]1C: 0.210
CSCS(=O)(=O)[C@H]1[C@@H](C)C[C@H](C)C[C@@H]1C: 0.000
CSCS(=O)(=O)[C@@H]1[C@H](C)C[C@H](C)C[C@@H]1C: 0.235
CSCS(=O)(=O)[C@H]1[C@@H](C)C[C@@H](C)C[C@@H]1C: 0.051

**C12H16N2O3 (±0.03 eV)**

O=C(OCCc1conn1)[C@@H]1CCC[C@@H]2C[C@@H]21: 0.000
CN(c1ccccc1[N+](=O)[O-])[C@@H]1CCCOC1: 1.309